Conformers of COC(=O)[C@H](C=O)CC(F)(F)F, computed (isolated molecules, atoms numbered as in the SMILES, hydrogens last, machine-learned potential, ±0.1 kcal/mol)

conformer: shape | relative energy (kcal/mol)
- 1: C1-O2-C3-O4 0°; O2-C3-C5-C6 -75°; C3-C5-C6-O7 -131°; C3-C5-C8-C9 -86°; C5-C8-C9-F10 56° | 0.00
- 2: C1-O2-C3-O4 0°; O2-C3-C5-C6 -55°; C3-C5-C6-O7 -111°; C3-C5-C8-C9 -148°; C5-C8-C9-F10 -55° | 0.49
- 3: C1-O2-C3-O4 -3°; O2-C3-C5-C6 91°; C3-C5-C6-O7 -133°; C3-C5-C8-C9 -74°; C5-C8-C9-F10 -63° | 0.57
- 4: C1-O2-C3-O4 2°; O2-C3-C5-C6 -120°; C3-C5-C6-O7 153°; C3-C5-C8-C9 -70°; C5-C8-C9-F10 -180° | 1.53
- 5: C1-O2-C3-O4 0°; O2-C3-C5-C6 116°; C3-C5-C6-O7 -122°; C3-C5-C8-C9 -147°; C5-C8-C9-F10 65° | 1.63